## Tautomeric equilibria (calculated, gas phase, 298.15 K, machine-learned potential, ±0.018 eV)

tautomer A: tautomer B, ΔH (A to B) (eV), ΔG (A to B) (eV)
- CC(=O)N=CN(C)C: C=C(O)N=CN(C)C, 0.808, 0.845
- CC(=O)N=COC(C)=O: C=C(O)N=COC(C)=O, 0.655, 0.689
- CC(=O)N=COC(C)=O: C=C(O)OC=NC(C)=O, 0.908, 0.965
- CC(=O)N=COC(C)=O: C=C(O)N=COC(=C)O, 1.580, 1.661
- CC(=O)N=COc1ccccc1: C=C(O)N=COc1ccccc1, 0.701, 0.730